Computed conformers (gas phase, atoms numbered as in the SMILES, hydrogens last, ±0.004 eV)

CN(c1cccc2c1CC2)C1CCCCCC1

conformer: shape, ΔE (eV)
1: C1-N2-C3-C4 13°; C1-N2-C11-C12 68°, 0.000
2: C1-N2-C3-C4 11°; C1-N2-C11-C12 73°, 0.019
3: C1-N2-C3-C4 -17°; C1-N2-C11-C12 67°, 0.027
4: C1-N2-C3-C4 -158°; C1-N2-C11-C12 69°, 0.055
5: C1-N2-C3-C4 145°; C1-N2-C11-C12 70°, 0.077

CN(c1cccc2c1CCC2)c1snnc1C(N)=O

1: C1-N2-C3-C4 34°; C1-N2-C12-S13 -133°; N15-C16-C17-N18 11°; C16-C17-N18-H32 -171°, 0.000
2: C1-N2-C3-C4 55°; C1-N2-C12-S13 -149°; N15-C16-C17-N18 20°; C16-C17-N18-H32 -167°, 0.015
3: C1-N2-C3-C4 37°; C1-N2-C12-S13 -135°; N15-C16-C17-N18 12°; C16-C17-N18-H32 -171°, 0.021
4: C1-N2-C3-C4 99°; C1-N2-C12-S13 -9°; N15-C16-C17-N18 -19°; C16-C17-N18-H32 12°, 0.039

CN(c1cccc2c1CC[C@@H]2/C=N/O)[C@@H]1CCC[C@@H](C=O)C1

1: C1-N2-C3-C4 -15°; C10-C11-C12-N13 122°; C12-N13-O14-H35 180°; C1-N2-C15-C16 51°; C18-C19-C20-O21 -7°; N2 on C15 equatorial; C20 on C19 axial, 0.000
2: C1-N2-C3-C4 122°; C10-C11-C12-N13 124°; C12-N13-O14-H35 -180°; C1-N2-C15-C16 76°; C18-C19-C20-O21 134°; N2 on C15 equatorial; C20 on C19 axial, 0.045
3: C1-N2-C3-C4 67°; C10-C11-C12-N13 125°; C12-N13-O14-H35 180°; C1-N2-C15-C16 179°; C18-C19-C20-O21 -10°; N2 on C15 equatorial; C20 on C19 axial, 0.097
4: C1-N2-C3-C4 57°; C10-C11-C12-N13 127°; C12-N13-O14-H35 180°; C1-N2-C15-C16 178°; C18-C19-C20-O21 -9°; N2 on C15 equatorial; C20 on C19 axial, 0.127
5: C1-N2-C3-C4 114°; C10-C11-C12-N13 6°; C12-N13-O14-H35 180°; C1-N2-C15-C16 -71°; C18-C19-C20-O21 134°; N2 on C15 equatorial; C20 on C19 axial, 0.174

CN(c1cccc2c1CC[C@@H]2/C=N/O)[C@H]1CCC[C@@H](C=O)C1

1: C1-N2-C3-C4 74°; C10-C11-C12-N13 124°; C12-N13-O14-H35 179°; C1-N2-C15-C16 56°; C18-C19-C20-O21 122°; N2 on C15 equatorial; C20 on C19 equatorial, 0.000
2: C1-N2-C3-C4 -16°; C10-C11-C12-N13 4°; C12-N13-O14-H35 180°; C1-N2-C15-C16 -72°; C18-C19-C20-O21 -124°; N2 on C15 equatorial; C20 on C19 equatorial, 0.005
3: C1-N2-C3-C4 109°; C10-C11-C12-N13 123°; C12-N13-O14-H35 180°; C1-N2-C15-C16 171°; C18-C19-C20-O21 3°; N2 on C15 equatorial; C20 on C19 equatorial, 0.075
4: C1-N2-C3-C4 -136°; C10-C11-C12-N13 123°; C12-N13-O14-H35 179°; C1-N2-C15-C16 155°; C18-C19-C20-O21 -125°; N2 on C15 equatorial; C20 on C19 equatorial, 0.085
5: C1-N2-C3-C4 54°; C10-C11-C12-N13 4°; C12-N13-O14-H35 179°; C1-N2-C15-C16 167°; C18-C19-C20-O21 3°; N2 on C15 equatorial; C20 on C19 equatorial, 0.108

CN(c1cccc2c1CC[C@@H]2/C=N/O)[C@H]1CCC[C@H](C=O)C1

1: C1-N2-C3-C4 -102°; C10-C11-C12-N13 125°; C12-N13-O14-H35 179°; C1-N2-C15-C16 60°; C18-C19-C20-O21 6°; N2 on C15 equatorial; C20 on C19 axial, 0.000
2: C1-N2-C3-C4 46°; C10-C11-C12-N13 124°; C12-N13-O14-H35 180°; C1-N2-C15-C16 159°; C18-C19-C20-O21 -133°; N2 on C15 equatorial; C20 on C19 axial, 0.011
3: C1-N2-C3-C4 -76°; C10-C11-C12-N13 -111°; C12-N13-O14-H35 -180°; C1-N2-C15-C16 -179°; C18-C19-C20-O21 9°; N2 on C15 equatorial; C20 on C19 axial, 0.086
4: C1-N2-C3-C4 26°; C10-C11-C12-N13 124°; C12-N13-O14-H35 180°; C1-N2-C15-C16 -63°; C18-C19-C20-O21 -119°, 0.155
5: C1-N2-C3-C4 64°; C10-C11-C12-N13 126°; C12-N13-O14-H35 179°; C1-N2-C15-C16 57°; C18-C19-C20-O21 132°, 0.162

CN(c1cccc2c1SCCC2)[C@@H]1CCC[C@@H]2CSCNC[C@@H]2C1

1: C1-N2-C3-C4 16°; C1-N2-C13-C14 76°, 0.000
2: C1-N2-C3-C4 -26°; C1-N2-C13-C14 56°, 0.038
3: C1-N2-C3-C4 61°; C1-N2-C13-C14 -166°, 0.050
4: C1-N2-C3-C4 23°; C1-N2-C13-C14 75°, 0.083
5: C1-N2-C3-C4 76°; C1-N2-C13-C14 -178°, 0.117